Bonds broken and formed, computed (isolated molecules, 298.15 K, bond dissociation enthalpies in kcal/mol, ±0.4 kcal/mol)

C=NCCCO + hydrogen, [H][H] -> C=NC + ethanol, CCO: ΔH -6.2 kcal/mol
  broken: C-C in C=NCCCO 80.1, H-H in hydrogen, [H][H] 104.1
  formed: C-H in C=NC 88.5, C-H in ethanol, CCO 101.9